Distorted molecules: computed positions (Å), displacements from the relaxed shape (Å), forces (kcal/mol/Å, ±0.2) and work on the way back, half of force times distance (kcal/mol); atoms in the order of the SMILES, hydrogens last

COc1ccc([C@H](CBr)OC(C)=O)cc1:

28
positions, displacements, forces, work
C -0.616 4.044 -2.426 0.021 -0.002 -0.032 -23.4 8.6 45.1 1.0
O -1.482 3.003 -2.006 -0.012 0.039 0.019 15.3 -32.9 9.3 0.6
C -0.865 1.868 -1.457 -0.001 -0.010 0.022 -17.3 37.9 -19.4 0.4
C 0.497 1.756 -1.266 -0.009 -0.004 0.010 14.4 -18.4 5.1 0.0
C 1.030 0.564 -0.725 0.015 -0.030 -0.021 -44.9 28.2 -9.0 0.7
C 0.201 -0.457 -0.332 0.020 -0.005 0.008 -25.8 -6.2 -0.2 0.2
C 0.760 -1.712 0.250 0.008 -0.005 -0.010 27.4 1.5 23.2 0.0
C 0.434 -2.902 -0.592 0.006 0.010 0.000 -11.5 -14.0 16.1 0.1
Br 1.324 -4.513 0.081 0.024 0.003 0.008 -3.8 5.0 -3.1 0.1
O 0.176 -1.983 1.554 -0.003 -0.024 -0.001 4.8 11.8 7.1 0.2
C 0.739 -1.318 2.590 -0.029 -0.007 0.006 58.8 33.6 -7.9 1.0
C 0.061 -1.635 3.904 -0.015 -0.004 0.030 15.5 26.6 -9.9 0.3
O 1.734 -0.563 2.462 0.019 0.018 0.006 -65.5 -46.5 7.0 1.0
C -1.194 -0.324 -0.512 0.002 -0.010 0.030 15.3 45.6 -24.5 0.6
C -1.727 0.843 -1.113 -0.010 0.007 -0.008 32.5 -40.4 23.1 0.4
H -1.298 4.785 -2.809 -0.001 -0.018 -0.005 3.0 7.7 -5.7 0.1
H -0.085 4.439 -1.544 0.027 -0.012 -0.017 -2.1 1.6 -9.0 0.0
H 0.081 3.725 -3.139 -0.006 -0.021 0.013 21.5 -11.1 -27.5 0.1
H 1.186 2.539 -1.529 0.004 -0.019 0.012 -0.6 4.0 -1.1 0.0
H 2.044 0.506 -0.537 -0.035 -0.007 -0.013 43.7 -3.7 5.2 0.8
H 1.868 -1.604 0.411 0.038 -0.002 0.040 -24.0 -3.0 -7.2 0.6
H -0.644 -3.108 -0.588 -0.008 0.014 0.014 9.2 0.2 -0.5 0.0
H 0.785 -2.752 -1.581 -0.004 0.011 0.023 6.3 0.9 -20.4 0.2
H -0.931 -1.202 3.869 -0.003 0.010 0.012 -3.6 3.5 3.7 0.0
H 0.666 -1.193 4.713 0.028 0.013 0.016 -10.3 -7.0 -8.8 0.3
H -0.054 -2.688 4.004 -0.040 0.020 0.015 0.6 -18.9 3.7 0.2
H -1.872 -1.078 -0.237 -0.003 0.029 0.006 -13.5 -21.7 8.9 0.3
H -2.761 0.891 -1.309 0.018 -0.063 -0.045 -22.3 7.3 -3.2 0.4

Sum of the work: 9.4 kcal/mol. Energy above the relaxed shape: 9.6 kcal/mol

C=CCC[SiH2]C#CC:

20
positions, displacements, forces, work
C -3.618 -0.439 -1.245 -0.027 -0.033 0.079 154.6 -17.2 13.5 1.3
C -2.248 -0.820 -1.236 0.070 -0.049 -0.058 -121.3 74.4 31.7 7.0
C -1.316 0.049 -0.531 -0.041 0.004 -0.049 76.2 -8.0 22.9 2.1
C -0.075 0.503 -1.360 0.049 0.068 0.061 -74.6 -101.1 -99.7 8.3
Si 1.109 1.433 -0.509 -0.089 -0.015 0.070 79.9 65.4 -29.0 5.1
C 1.906 0.515 0.736 0.003 0.009 -0.073 35.7 -54.9 105.0 4.0
C 2.325 -0.060 1.771 -0.024 0.090 0.041 9.1 -13.1 -43.8 1.6
C 2.968 -0.989 2.857 0.076 -0.057 0.023 -47.9 77.6 -20.2 4.3
H -4.180 -0.936 -1.876 0.120 0.093 -0.028 -72.7 -63.5 -58.1 6.5
H -3.968 0.480 -0.949 -0.015 -0.049 -0.031 -8.8 45.0 23.6 1.4
H -1.993 -1.766 -1.583 -0.008 -0.052 0.020 16.3 -30.2 -17.5 -0.5
H -1.651 0.914 -0.014 0.088 -0.029 0.053 -32.1 16.6 -0.1 1.7
H -0.811 -0.473 0.279 0.056 0.047 -0.081 -5.8 -15.5 8.8 0.9
H 0.251 -0.548 -1.916 -0.088 -0.083 -0.079 -0.6 61.8 34.0 3.9
H -0.535 1.028 -2.228 -0.019 0.025 0.041 14.7 4.1 8.1 -0.1
H 0.574 2.673 0.021 -0.038 -0.024 0.070 -10.5 7.2 6.5 -0.3
H 2.322 1.923 -1.423 0.047 0.130 0.104 -30.7 -11.8 14.6 0.7
H 3.966 -1.286 2.601 0.083 0.021 0.014 5.3 -4.7 -5.7 -0.1
H 2.984 -0.247 3.700 0.015 0.076 -0.033 3.2 -32.2 -3.6 1.1
H 2.249 -1.800 2.981 0.000 -0.017 -0.071 10.2 0.1 8.9 0.3

Sum of the work: 49.1 kcal/mol. Energy above the relaxed shape: 50.2 kcal/mol